Electron affinities of radicals, calculated (isolated molecules, 298.15 K, from a machine-learned potential, ±0.5 kcal/mol)

radical: anion, electron affinity (kcal/mol)
- C#CC1=C[N]C(C2CC2)=N1: C#Cc1c[n-]c(C2CC2)n1, 61.8
- C#CC1=C[N]C(C)=N1: C#Cc1c[n-]c(C)n1, 62.7
- [C]#Cc1c[nH]c(CN)n1: [C-]#Cc1c[nH]c(CN)n1, 63.0
- [C]#Cc1c[nH]c(C)n1: [C-]#Cc1c[nH]c(C)n1, 63.2
- [C]#Cc1c[nH]c(C2CC2)n1: [C-]#Cc1c[nH]c(C2CC2)n1, 63.2
- [C]#Cc1c[nH]c(CC)n1: [C-]#Cc1c[nH]c(CC)n1, 63.4
- C#CC1=C[N]C(CC)=N1: C#Cc1c[n-]c(CC)n1, 63.6
- C#CC1=C[N]C(CN)=N1: C#Cc1c[n-]c(CN)n1, 66.8